## Bonds broken and formed (computed, gas phase, 298.15 K, bond dissociation enthalpies in kJ/mol, machine-learned potential, ±3 kJ/mol)

C=CCC(=O)c1cccc(C(C)(C)C)c1 + hydrogen fluoride, F → CC(C)(C)F + C=CCC(=O)c1ccccc1
Broken: C-C in C=CCC(=O)c1cccc(C(C)(C)C)c1 413.3, F-H in hydrogen fluoride, F 570.3
Formed: C-F in CC(C)(C)F 488.6, C-H in C=CCC(=O)c1ccccc1 471.6
ΔH = 983.6 - 960.2 = 23.4 kJ/mol